Computed positions (Å), a molecule relaxed and distorted. Atoms in the order of the SMILES, hydrogens last

O=CCCCc1ccc(F)cc1

4.908 eV higher:
atom x y z
O1 0.760 -2.400 2.651
C2 -0.414 -1.923 2.403
C3 -0.514 -0.261 2.052
C4 0.665 0.486 1.864
C5 1.356 0.042 0.598
C6 0.590 0.314 -0.530
C7 0.199 1.424 -1.094
C8 -0.473 1.600 -2.349
C9 -0.907 0.375 -2.956
F10 -1.693 0.728 -3.995
C11 -0.532 -0.754 -2.481
C12 0.173 -1.023 -1.382
H13 -1.320 -2.299 2.442
H14 -1.269 0.063 2.856
H15 -1.290 -0.387 1.088
H16 0.321 1.600 1.807
H17 1.316 0.322 2.811
H18 2.194 0.669 0.548
H19 1.758 -0.881 0.832
H20 0.767 2.350 -0.645
H21 -0.746 2.549 -2.680
H22 -1.049 -1.651 -3.043
H23 0.471 -1.911 -1.049

Relaxed:
atom x y z
O1 0.642 -2.279 2.575
C2 -0.439 -1.769 2.396
C3 -0.658 -0.320 2.066
C4 0.616 0.489 1.889
C5 1.415 0.107 0.636
C6 0.616 0.255 -0.630
C7 0.258 1.518 -1.105
C8 -0.514 1.668 -2.250
C9 -0.926 0.531 -2.920
F10 -1.672 0.666 -4.031
C11 -0.592 -0.739 -2.490
C12 0.181 -0.864 -1.339
H13 -1.359 -2.376 2.484
H14 -1.278 0.089 2.870
H15 -1.286 -0.282 1.169
H16 0.351 1.546 1.837
H17 1.252 0.356 2.766
H18 2.302 0.741 0.585
H19 1.761 -0.921 0.733
H20 0.591 2.401 -0.574
H21 -0.790 2.642 -2.626
H22 -0.929 -1.601 -3.046
H23 0.455 -1.852 -0.990